Binding of pairs of molecules, computed (isolated molecules, best geometry found, against the relaxed molecules far apart, from a machine-learned potential, ±0.1 kcal/mol):

| pair | interaction energy (kcal/mol) | closest contact |
| --- | --- | --- |
| dimethyl sulfide (CSC) with urea (NC(N)=O) | -7.5 | H···O 2.44 Å |
| C=NCCC with thiophene (c1ccsc1) | -3.2 | N···H 2.37 Å |
| indole (c1ccc2[nH]ccc2c1) with ethylene glycol (OCCO) | -7.8 | H···O 1.97 Å |
| N#CCC=C=O with fluorobenzene (Fc1ccccc1) | -5.8 | H···C 2.81 Å |
| CN(CCl)N=O with methanethiol (CS) | -3.2 | O···H 2.82 Å |
| tetramethylammonium (C[N+](C)(C)C) with hydrogen chloride (Cl) | -4.2 | H···Cl 2.88 Å |
| methyl formate (COC=O) with methylphosphine (CP) | -2.2 | O···H 2.72 Å |
| OCCSCO with acetaldehyde (CC=O) | -8.5 | H···O 1.87 Å |
| C[S@@](=O)CO[SiH3] with 2-pyridone (O=c1cccc[nH]1) | -13.7 | O···H 1.79 Å |
| aniline (Nc1ccccc1) with neopentane (CC(C)(C)C) | -3.4 | H···H 2.61 Å |
| CO[SiH2]N(C)C with methane (C) | -1.8 | H···H 2.52 Å |
| N/C=C/CBr with pyridine (c1ccncc1) | -6.6 | H···N 2.06 Å |

17
CSC and NC(N)=O, interaction energy -7.5 kcal/mol
C -1.01 -1.86 0.96
S -0.59 -0.53 2.11
C 1.21 -0.62 1.97
H -0.58 -1.64 -0.02
H -2.09 -1.90 0.89
H -0.63 -2.81 1.33
H 1.62 0.17 2.59
H 1.56 -1.58 2.33
H 1.50 -0.47 0.93
N 0.33 1.75 -2.67
C 0.12 0.98 -1.55
N -0.80 1.48 -0.67
O 0.72 -0.07 -1.36
H 0.83 1.27 -3.40
H -0.43 2.32 -2.99
H -0.98 2.47 -0.69
H -0.81 1.04 0.24

23
C=NCCC and c1ccsc1, interaction energy -3.2 kcal/mol
C 0.03 1.68 2.69
N 0.28 0.91 1.72
C 1.42 1.25 0.88
C 2.47 0.14 0.93
C 1.97 -1.19 0.39
H 0.61 2.58 2.89
H -0.81 1.46 3.34
H 1.86 2.20 1.19
H 1.05 1.35 -0.14
H 2.80 0.02 1.97
H 3.34 0.48 0.36
H 1.64 -1.08 -0.65
H 1.13 -1.55 0.97
H 2.75 -1.94 0.41
C -2.44 0.21 -1.50
C -2.88 -0.49 -2.66
C -2.36 -1.76 -2.73
S -1.35 -2.09 -1.39
C -1.60 -0.54 -0.72
H -2.73 1.22 -1.26
H -3.54 -0.08 -3.41
H -2.52 -2.50 -3.49
H -1.12 -0.26 0.21